Calculated reaction thermochemistry (gas phase, 298.15 K, ±0.6 to 1.3 kcal/mol)

| reaction | heat of reaction (kcal/mol) | ΔG (kcal/mol) |
| --- | --- | --- |
| O=C(CN=Cc1cnon1)Nc1cnnc(C=COC(F)(F)F)c1 + O (water) = O=C(CN=Cc1cnon1)Nc1cnnc(CC(O)OC(F)(F)F)c1 | -18.2 | -5.7 |
| O=C(CN=Cc1cnon1)Nc1cnnc(C=COC(F)(F)F)c1 + O[N+](=O)[O-] (nitric acid) = O=C(CN=Cc1nonc1[N+](=O)[O-])Nc1cnnc(C=COC(F)(F)F)c1 + O (water) | -16.0 | -14.1 |
| O=C(CN=Cc1cnon1)Nc1cnnc(C=COC(F)(F)F)c1 + [H][H] (hydrogen) = O=C(CN=Cc1cnon1)Nc1cnnc(CCOC(F)(F)F)c1 | -24.7 | -15.2 |
| CP(C)n1cnnn1 + ClCl (chlorine) = CP(CCl)n1cnnn1 + Cl (hydrogen chloride) | -24.3 | -23.8 |
| CP(C)n1cnnn1 + ClCl (chlorine) = CP(C)n1nnnc1Cl + Cl (hydrogen chloride) | -24.2 | -23.5 |
| CP(C)n1cnnn1 + O[N+](=O)[O-] (nitric acid) = CP(C)n1nnnc1[N+](=O)[O-] + O (water) | -16.5 | -14.7 |
| COc1ccc(C(C)=O)nc1 + C (methane) = CC=O (acetaldehyde) + COc1ccc(C)nc1 | 11.2 | 8.5 |
| COc1ccc(C(C)=O)nc1 + CN (methylamine) = CN=C(C)c1ccc(OC)cn1 + O (water) | -0.5 | 0.5 |
| COc1ccc(C(C)=O)nc1 + ClCl (chlorine) = COc1ccc(C(=O)CCl)nc1 + Cl (hydrogen chloride) | -24.6 | -23.8 |
| COc1ccc(C(C)=O)nc1 + ClCl (chlorine) = CC(=O)c1ccc(OCCl)cn1 + Cl (hydrogen chloride) | -29.3 | -28.6 |
| NC(=O)COc1cccc(C(F)(F)F)c1 + ClCl (chlorine) = NC(=O)COc1cccc(C(F)(F)F)c1Cl + Cl (hydrogen chloride) | -25.0 | -24.5 |
| NC(=O)COc1cccc(C(F)(F)F)c1 + O (water) = N (ammonia) + O=C(O)COc1cccc(C(F)(F)F)c1 | 4.1 | 4.2 |
| NC(=O)COc1cccc(C(F)(F)F)c1 + O[N+](=O)[O-] (nitric acid) = NC(=O)COc1ccc([N+](=O)[O-])c(C(F)(F)F)c1 + O (water) | -21.9 | -20.5 |
| NC(=O)COc1cccc(C(F)(F)F)c1 + O[N+](=O)[O-] (nitric acid) = NC(=O)COc1cc([N+](=O)[O-])cc(C(F)(F)F)c1 + O (water) | -28.0 | -26.9 |